Calculated electron affinities of radicals (gas phase, 298.15 K, ±0.02 eV)

| radical | anion | electron affinity (eV) |
| --- | --- | --- |
| CSC(=O)[CH]C(F)F | CSC(=O)[CH-]C(F)F | 2.803 |
| CSC(=O)[CH]C#N | CSC(=O)[CH-]C#N | 3.032 |